Reaction enthalpies from bond strengths (calculated, isolated molecules, 298.15 K, bond dissociation enthalpies in kJ/mol, from a machine-learned potential, ±2 kJ/mol)

Nc1ccc(C=S)cc1 + ClCl -> S=Cc1ccc(Cl)cc1 + NCl; broken C-N in Nc1ccc(C=S)cc1 445.5, Cl-Cl in ClCl 242.0; formed C-Cl in S=Cc1ccc(Cl)cc1 405.5, N-Cl in NCl 256.4; ΔH 687.5 - 661.9 = 25.6 kJ/mol

COCc1cc(C)[nH]n1 + C -> CC + Cc1cc(CO)n[nH]1; broken C-O in COCc1cc(C)[nH]n1 351.7, C-H in C 438.0; formed C-C in CC 376.5, O-H in Cc1cc(CO)n[nH]1 443.6; ΔH 789.7 - 820.1 = -30.4 kJ/mol

C=CC1CCCO1 + O -> C=CC1CC(O)CO1 + [H][H]; broken C-H in C=CC1CCCO1 410.5, O-H in O 496.4; formed C-O in C=CC1CC(O)CO1 396.3, H-H in [H][H] 435.4; ΔH 906.9 - 831.7 = 75.2 kJ/mol

CCCC(=O)CCC + Br -> CCCC(=O)CBr + CC; broken C-C in CCCC(=O)CCC 349.7, Br-H in Br 364.7; formed C-Br in CCCC(=O)CBr 263.2, C-H in CC 422.8; ΔH 714.4 - 686.0 = 28.4 kJ/mol